# Calculated bond lengths and angles of COc1ccc(O)c(CN(C)c2cnccc2C(F)F)n1 (isolated molecules, atoms numbered as in the SMILES, hydrogens last)

bond	length (Å)
C1-O2	1.423
O2-C3	1.350
C3:C4	1.403
C4:C5	1.376
C5:C6	1.397
C6-O7	1.362
C6:C8	1.386
C8-C9	1.502
C9-N10	1.472
N10-C11	1.469
N10-C12	1.431
C12:C13	1.398
C13:N14	1.333
N14:C15	1.334
C15:C16	1.387
C16:C17	1.389
C17-C18	1.501
C18-F19	1.367
C18-F20	1.355
C8:N21	1.346
N21:C3	1.316
C17:C12	1.398

angle	value (degrees)
C1-O2-C3	116.0
O2-C3-C4	116.6
O2-C3-N21	119.8
C4-C3-N21	123.5
C3-C4-C5	118.2
C4-C5-C6	119.0
C5-C6-O7	119.4
C5-C6-C8	118.6
O7-C6-C8	122.0
C6-C8-C9	120.3
C6-C8-N21	122.6
C9-C8-N21	117.1
C8-C9-N10	112.1
C9-N10-C11	109.6